Geometry and vibrations, calculated (gas phase, Å, at the energy minimum)

C#CC1(C(=O)Oc2snc(N(C)C)c2F)CC1, C11H11FN2O2S:

Frequencies (harmonic, cm-1): 26, 40, 68, 69, 75, 127, 134, 185, 192, 206, 213, 243, 248, 257, 280, 316, 339, 357, 376, 387, 513, 514, 516, 536, 562, 575, 600, 626, 677, 691, 732, 754, 791, 807, 852, 870, 879, 951, 997, 997, 1039, 1072, 1083, 1106, 1125, 1132, 1180, 1186, 1214, 1248, 1268, 1312, 1330, 1359, 1449, 1452, 1461, 1467, 1490, 1496, 1504, 1510, 1513, 1570, 1657, 1791, 2185, 2991, 3005, 3102, 3103, 3157, 3160, 3162, 3175, 3258, 3270, 3464
Zero-point energy: 5.618 eV
Entropy at 298.15 K (vibrations below 60 cm^-1 counted as 60): 550.4 J/(mol K)
Rotational constants (GHz): 1.013, 0.228, 0.191

28
C#CC1(C(=O)Oc2snc(N(C)C)c2F)CC1 C11H11FN2O2S
H 2.48 -4.39 -0.98
H -3.33 2.62 2.86
H -4.75 1.56 2.80
H 4.16 0.77 -2.07
C -1.07 -0.11 0.74
H 4.87 -0.93 -2.14
O 1.65 1.29 -1.86
C 2.53 -3.38 -1.29
C 4.04 -0.27 -2.35
H -3.73 -0.35 3.68
H -2.23 -0.98 3.00
H 2.66 0.25 -3.98
C -0.15 0.37 -0.14
C 2.66 -0.86 -2.07
F -1.12 -1.39 1.11
C -1.98 0.90 1.17
C 3.15 -0.58 -3.49
C 2.58 -2.22 -1.63
H 3.35 -1.46 -4.08
N -3.05 0.69 2.02
H -2.21 0.52 3.96
O 0.80 -0.43 -0.69
H -4.14 2.33 1.32
C -3.86 1.87 2.26
C -2.78 -0.07 3.23
S -0.47 2.04 -0.42
C 1.68 0.13 -1.56
N -1.75 2.08 0.63

CS[C@H]1C[C@H]2CNC[C@H]2CCS1, C9H17NS2:

Frequencies (harmonic, cm-1): 20, 77, 117, 121, 158, 172, 200, 243, 269, 276, 321, 350, 380, 433, 508, 557, 588, 613, 630, 700, 742, 768, 798, 808, 875, 916, 961, 972, 980, 982, 994, 1019, 1029, 1047, 1082, 1086, 1100, 1148, 1167, 1174, 1193, 1222, 1232, 1246, 1260, 1272, 1300, 1314, 1318, 1331, 1346, 1351, 1356, 1391, 1402, 1407, 1441, 1466, 1471, 1482, 1494, 1510, 1517, 1525, 2931, 2933, 3028, 3035, 3041, 3045, 3053, 3056, 3069, 3073, 3083, 3091, 3096, 3107, 3132, 3148, 3537
Zero-point energy: 6.924 eV
Entropy at 298.15 K (vibrations below 60 cm^-1 counted as 60): 460.3 J/(mol K)
Rotational constants (GHz): 1.447, 0.449, 0.396

29
CS[C@H]1C[C@H]2CNC[C@H]2CCS1 C9H17NS2
C 0.07 -1.69 2.38
C 0.22 1.27 -1.23
C 0.49 -1.20 0.98
H 0.60 -2.39 -1.83
H -0.70 -2.74 0.08
H -0.27 2.22 0.62
H -0.81 0.79 2.71
H -1.43 -1.16 0.03
H 0.28 -0.75 4.20
C 0.63 0.35 1.15
C 0.02 -1.52 -1.53
H 1.48 -1.60 0.76
H 0.12 1.18 -4.13
H 0.45 -2.68 2.61
H 0.93 2.09 -1.34
H -1.03 -1.71 2.43
N 0.64 -0.68 3.26
S 1.16 -0.16 -1.81
H -1.27 2.23 -4.51
C -0.47 2.03 -3.80
C -0.48 -1.68 -0.09
H 0.81 1.42 3.06
H -0.82 -1.43 -2.22
S -1.25 1.66 -2.22
H 1.67 0.61 1.00
H -1.27 0.84 0.28
C 0.27 0.58 2.63
C -0.24 1.20 0.24
H 0.16 2.92 -3.72

C[C@H]1CCC[C@H]2N[C@H](C#Cc3ccccc3)C[C@@H]2C1, C18H23N:

Frequencies (harmonic, cm-1): 5, 15, 34, 67, 94, 104, 145, 168, 220, 240, 262, 295, 307, 318, 336, 351, 382, 399, 407, 452, 469, 479, 522, 524, 538, 564, 630, 635, 695, 702, 769, 777, 789, 805, 851, 858, 862, 874, 893, 914, 933, 946, 980, 989, 990, 997, 1006, 1017, 1025, 1038, 1048, 1057, 1082, 1096, 1097, 1098, 1115, 1150, 1173, 1174, 1182, 1194, 1196, 1225, 1234, 1249, 1262, 1280, 1300, 1307, 1319, 1324, 1336, 1342, 1352, 1354, 1356, 1363, 1386, 1392, 1393, 1407, 1412, 1415, 1446, 1477, 1488, 1490, 1494, 1497, 1501, 1505, 1506, 1530, 1620, 1649, 2281, 2950, 3006, 3007, 3015, 3018, 3023, 3024, 3040, 3056, 3061, 3062, 3070, 3074, 3080, 3096, 3105, 3123, 3182, 3189, 3198, 3204, 3211, 3518
Zero-point energy: 10.113 eV
Entropy at 298.15 K (vibrations below 60 cm^-1 counted as 60): 549.5 J/(mol K)
Rotational constants (GHz): 0.597, 0.194, 0.167

42
C[C@H]1CCC[C@H]2N[C@H](C#Cc3ccccc3)C[C@@H]2C1 C18H23N
C -2.71 -1.01 -2.49
C 0.75 0.65 2.04
H -1.78 2.83 1.69
H 1.72 -4.85 0.95
C 0.19 1.98 1.77
H 3.89 -3.50 4.39
H 1.76 2.54 0.56
H -1.77 0.78 -4.00
C -0.12 1.77 -3.08
C 0.33 2.58 -1.87
H -2.44 -1.45 -3.45
C -1.30 1.90 1.41
H -0.24 3.51 -1.81
H -1.80 1.08 1.93
C -1.95 0.40 -0.58
C 1.78 -1.76 2.37
C 3.21 -3.30 3.58
C -1.31 1.71 -0.12
C 1.99 -4.06 1.65
H -2.27 1.92 -2.78
C -1.52 1.15 -3.01
H 0.37 2.62 2.63
H -0.06 2.41 -3.96
C 2.87 -4.32 2.69
C 1.23 -0.46 2.20
H 1.38 2.86 -2.00
C -1.65 -0.02 -2.02
H -1.64 -0.40 0.09
H -1.86 2.54 -0.57
H 3.29 -5.31 2.81
C 1.45 -2.79 1.48
C 2.67 -2.03 3.42
H 0.61 0.85 -0.63
C 0.16 1.85 -0.55
H -3.04 0.50 -0.46
H -2.84 -1.82 -1.77
H -3.67 -0.51 -2.60
N 0.75 2.60 0.56
H 2.93 -1.24 4.11
H -0.69 -0.54 -2.02
H 0.59 0.95 -3.25
H 0.76 -2.59 0.67

C[C@H]1CCC[C@H]2N[C@@H](C#Cc3ccccc3)C[C@H]2C1, C18H23N:

Frequencies (harmonic, cm-1): 8, 21, 30, 50, 90, 120, 156, 164, 210, 218, 242, 251, 295, 298, 331, 361, 399, 408, 413, 440, 481, 505, 512, 527, 544, 568, 580, 631, 638, 702, 741, 764, 769, 810, 846, 858, 858, 890, 927, 934, 935, 942, 970, 981, 990, 1006, 1015, 1017, 1033, 1044, 1058, 1073, 1088, 1096, 1097, 1111, 1114, 1129, 1170, 1173, 1186, 1196, 1208, 1228, 1238, 1260, 1280, 1285, 1292, 1307, 1307, 1318, 1336, 1350, 1352, 1355, 1370, 1383, 1385, 1391, 1402, 1408, 1415, 1421, 1445, 1477, 1482, 1488, 1492, 1497, 1505, 1507, 1508, 1531, 1620, 1649, 2298, 2927, 2939, 2992, 3005, 3010, 3013, 3026, 3027, 3034, 3052, 3056, 3061, 3068, 3076, 3099, 3109, 3120, 3182, 3190, 3199, 3205, 3211, 3528
Zero-point energy: 10.100 eV
Entropy at 298.15 K (vibrations below 60 cm^-1 counted as 60): 553.7 J/(mol K)
Rotational constants (GHz): 1.135, 0.116, 0.114

42
C[C@H]1CCC[C@H]2N[C@@H](C#Cc3ccccc3)C[C@H]2C1 C18H23N
C 2.20 3.29 1.42
H 3.18 3.76 1.28
C -1.12 0.24 0.54
H -0.02 -6.12 -3.66
C 0.59 1.89 0.01
C -1.07 -0.88 -1.71
H 2.56 2.44 -0.53
C -2.54 -3.21 -3.96
H -0.68 -0.69 0.90
H 1.19 2.72 5.40
H 0.84 1.06 -1.87
H 0.31 -4.05 -2.34
C 0.83 1.89 4.79
C -1.44 -3.09 -3.10
H -0.14 1.59 5.17
H 2.50 1.25 0.74
H 1.52 1.06 4.92
H 2.86 2.03 3.02
N 0.53 0.78 -0.95
C 2.11 2.82 2.86
H -0.51 0.57 3.07
H 1.46 4.07 1.23
H -3.58 -4.45 -5.36
C -1.25 -1.89 -2.35
C 0.26 1.09 2.49
H -1.08 2.25 1.32
H 0.18 2.81 -0.43
H 1.07 0.37 2.35
C -0.37 1.44 1.14
C -2.73 -4.37 -4.70
C -0.73 -5.30 -3.75
H -1.53 1.13 -1.37
C -0.87 0.36 -0.96
H -3.24 -2.39 -4.04
C 0.75 2.28 3.31
C -1.82 -5.42 -4.60
H 2.39 3.64 3.52
C 2.04 2.17 0.38
H 0.02 3.09 3.21
H -2.18 0.23 0.79
H -1.97 -6.32 -5.18
C -0.54 -4.15 -3.00